# Computed conformers (isolated molecules, atoms numbered as in the SMILES, hydrogens last, machine-learned potential, ±0.004 eV)

## C#CCCN(C=O)Cc1ccc(N)cc1

| conformer | shape | energy above the lowest (eV) |
| --- | --- | --- |
| 1 | C2-C3-C4-N5 62°; C3-C4-N5-C6 79°; C4-N5-C6-O7 -1°; C4-N5-C8-C9 -62°; N5-C8-C9-C10 123° | 0.000 |
| 2 | C2-C3-C4-N5 64°; C3-C4-N5-C6 79°; C4-N5-C6-O7 0°; C4-N5-C8-C9 -61°; N5-C8-C9-C10 122° | 0.001 |
| 3 | C2-C3-C4-N5 -61°; C3-C4-N5-C6 93°; C4-N5-C6-O7 -174°; C4-N5-C8-C9 71°; N5-C8-C9-C10 58° | 0.010 |
| 4 | C2-C3-C4-N5 179°; C3-C4-N5-C6 79°; C4-N5-C6-O7 0°; C4-N5-C8-C9 63°; N5-C8-C9-C10 -106° | 0.016 |
| 5 | C2-C3-C4-N5 -61°; C3-C4-N5-C6 108°; C4-N5-C6-O7 177°; C4-N5-C8-C9 -71°; N5-C8-C9-C10 111° | 0.031 |

## O=[N+]([O-])c1ccc(/C=C\[C@@H]2C[C@@H]2F)cc1

| conformer | shape | energy above the lowest (eV) |
| --- | --- | --- |
| 1 | O1-N2-C4-C5 0°; C6-C7-C8-C9 141°; C8-C9-C10-C11 -156° | 0.000 |
| 2 | O1-N2-C4-C5 -180°; C6-C7-C8-C9 -33°; C8-C9-C10-C11 -54° | 0.060 |
| 3 | O1-N2-C4-C5 1°; C6-C7-C8-C9 -147°; C8-C9-C10-C11 126° | 0.081 |

## O=[N+]([O-])c1ccc(/C=C\[C@@H]2C[C@H]2F)cc1

| conformer | shape | energy above the lowest (eV) |
| --- | --- | --- |
| 1 | O1-N2-C4-C5 180°; C6-C7-C8-C9 -35°; C8-C9-C10-C11 -166° | 0.000 |
| 2 | O1-N2-C4-C5 180°; C6-C7-C8-C9 -153°; C8-C9-C10-C11 120° | 0.036 |
| 3 | O1-N2-C4-C5 -1°; C6-C7-C8-C9 148°; C8-C9-C10-C11 -45° | 0.047 |